Reaction enthalpies from bond strengths (computed, isolated molecules, 298.15 K, bond dissociation enthalpies in kcal/mol, from a machine-learned potential, ±0.5 kcal/mol)

O=C(O)c1cccnc1 + BrBr -> Br + O=C(O)c1cncc(Br)c1; broken H-C in O=C(O)c1cccnc1 113.6, Br-Br in BrBr 46.0; formed H-Br in Br 87.2, C-Br in O=C(O)c1cncc(Br)c1 81.5; ΔH 159.6 - 168.7 = -9.1 kcal/mol

CC(=O)OC=CC=CC(=O)O + CCl -> CC(=O)O + CC(=O)OC=CC=CCl; broken C-C in CC(=O)OC=CC=CC(=O)O 106.8, C-Cl in CCl 83.6; formed C-C in CC(=O)O 93.8, C-Cl in CC(=O)OC=CC=CCl 96.5; ΔH 190.4 - 190.3 = 0.1 kcal/mol